## Vibrations (calculated, isolated molecules, harmonic)

### CC(C)/C=C/C=C\C=C/c1ccccc1, C15H18

Frequencies (harmonic, cm-1): 20, 34, 38, 68, 87, 126, 168, 188, 204, 228, 240, 269, 318, 342, 403, 413, 423, 457, 478, 501, 569, 613, 627, 706, 721, 757, 786, 805, 828, 862, 866, 871, 931, 939, 967, 968, 975, 990, 992, 1005, 1013, 1016, 1023, 1050, 1101, 1125, 1133, 1172, 1182, 1200, 1205, 1215, 1244, 1271, 1287, 1326, 1333, 1345, 1357, 1363, 1400, 1405, 1418, 1469, 1486, 1494, 1496, 1508, 1516, 1531, 1610, 1626, 1651, 1670, 1693, 3028, 3029, 3034, 3100, 3105, 3114, 3117, 3119, 3147, 3152, 3160, 3174, 3176, 3181, 3185, 3192, 3200, 3208
Zero-point energy: 748 kJ/mol
Entropy at 298.15 K (vibrations below 60 cm^-1 counted as 60): 518.0 J/(mol K)
Rotational constants (GHz): 2.231, 0.162, 0.157

### CC(C)/C=C/C=C/C=C\c1ccco1, C13H16O

Frequencies (harmonic, cm-1): 29, 40, 45, 77, 113, 128, 185, 215, 218, 242, 251, 280, 303, 356, 386, 438, 477, 508, 565, 604, 634, 678, 744, 763, 774, 819, 831, 844, 879, 895, 900, 930, 941, 956, 977, 986, 988, 1028, 1032, 1087, 1094, 1107, 1144, 1182, 1190, 1209, 1225, 1241, 1265, 1308, 1322, 1330, 1335, 1346, 1376, 1404, 1420, 1428, 1434, 1495, 1499, 1510, 1518, 1527, 1587, 1648, 1666, 1693, 3002, 3030, 3033, 3105, 3110, 3111, 3116, 3121, 3136, 3150, 3163, 3182, 3204, 3258, 3269, 3292
Zero-point energy: 669 kJ/mol
Entropy at 298.15 K (vibrations below 60 cm^-1 counted as 60): 502.1 J/(mol K)
Rotational constants (GHz): 1.762, 0.208, 0.189

### CC(C)/C=C/C=C\C=C/c1ccco1, C13H16O

Frequencies (harmonic, cm-1): 22, 32, 55, 59, 112, 117, 164, 197, 198, 228, 254, 269, 332, 340, 415, 438, 471, 526, 551, 604, 674, 679, 746, 765, 771, 808, 827, 865, 870, 879, 901, 931, 941, 963, 968, 974, 989, 1011, 1015, 1036, 1106, 1124, 1132, 1178, 1190, 1206, 1232, 1241, 1269, 1289, 1317, 1332, 1345, 1364, 1399, 1406, 1418, 1430, 1460, 1494, 1496, 1508, 1516, 1529, 1583, 1636, 1666, 1691, 3028, 3029, 3034, 3100, 3105, 3114, 3117, 3119, 3150, 3159, 3170, 3188, 3223, 3258, 3269, 3291
Zero-point energy: 669 kJ/mol
Entropy at 298.15 K (vibrations below 60 cm^-1 counted as 60): 505.9 J/(mol K)
Rotational constants (GHz): 2.866, 0.182, 0.178

### CC(C)/C=C/C=C/C=C/c1ccncc1, C14H17N

Frequencies (harmonic, cm-1): 19, 34, 40, 49, 115, 120, 141, 194, 205, 228, 235, 273, 282, 341, 343, 380, 384, 456, 458, 505, 538, 574, 628, 677, 746, 802, 834, 858, 868, 870, 880, 902, 931, 945, 967, 974, 977, 988, 1002, 1007, 1025, 1089, 1108, 1132, 1133, 1160, 1187, 1205, 1226, 1239, 1250, 1266, 1281, 1321, 1322, 1332, 1342, 1346, 1367, 1400, 1400, 1419, 1445, 1494, 1496, 1508, 1516, 1530, 1596, 1636, 1648, 1673, 1696, 3029, 3030, 3034, 3101, 3106, 3116, 3118, 3120, 3136, 3141, 3144, 3146, 3157, 3170, 3173, 3190, 3202
Zero-point energy: 716 kJ/mol
Entropy at 298.15 K (vibrations below 60 cm^-1 counted as 60): 521.3 J/(mol K)
Rotational constants (GHz): 2.919, 0.131, 0.129

### CC(C)/C=C/C=C/C=C\c1ccncc1, C14H17N

Frequencies (harmonic, cm-1): 23, 30, 47, 64, 94, 125, 170, 203, 223, 228, 238, 266, 281, 328, 388, 397, 418, 450, 474, 515, 553, 560, 673, 704, 749, 769, 816, 839, 861, 870, 888, 900, 932, 957, 966, 975, 983, 989, 1004, 1008, 1027, 1090, 1097, 1108, 1133, 1136, 1191, 1204, 1219, 1231, 1243, 1256, 1282, 1308, 1323, 1330, 1346, 1360, 1380, 1400, 1419, 1438, 1453, 1494, 1496, 1508, 1516, 1529, 1590, 1628, 1647, 1673, 1695, 3028, 3029, 3034, 3100, 3105, 3116, 3117, 3119, 3135, 3143, 3146, 3168, 3171, 3172, 3173, 3194, 3206
Zero-point energy: 717 kJ/mol
Entropy at 298.15 K (vibrations below 60 cm^-1 counted as 60): 518.8 J/(mol K)
Rotational constants (GHz): 1.440, 0.173, 0.163

### CC(C)/C=C/C=C\C=C/c1ccncc1, C14H17N

Frequencies (harmonic, cm-1): 20, 34, 38, 68, 88, 126, 168, 188, 204, 229, 240, 270, 318, 341, 388, 405, 422, 457, 485, 499, 577, 614, 675, 721, 757, 771, 809, 813, 860, 868, 872, 892, 932, 967, 968, 976, 983, 992, 1004, 1007, 1015, 1024, 1091, 1108, 1126, 1133, 1183, 1207, 1218, 1234, 1243, 1261, 1281, 1294, 1332, 1346, 1361, 1365, 1400, 1406, 1419, 1440, 1478, 1494, 1496, 1508, 1517, 1529, 1589, 1616, 1645, 1669, 1693, 3029, 3030, 3034, 3101, 3106, 3116, 3117, 3119, 3150, 3156, 3162, 3171, 3172, 3179, 3187, 3192, 3207
Zero-point energy: 718 kJ/mol
Entropy at 298.15 K (vibrations below 60 cm^-1 counted as 60): 516.7 J/(mol K)
Rotational constants (GHz): 2.280, 0.161, 0.156